## Reaction enthalpies from bond strengths (computed, isolated molecules, 298.15 K, bond dissociation enthalpies in kJ/mol, machine-learned potential, ±2 kJ/mol)

O=C(O)CCc1ccco1 + C -> CO + O=CCCc1ccco1; broken O-C in O=C(O)CCc1ccco1 457.4, C-H in C 438.0; formed O-C in CO 384.1, C-H in O=CCCc1ccco1 373.9; ΔH 895.4 - 758.0 = 137.4 kJ/mol

O=C(O)CCc1cccs1 + [H][H] -> O=CO + CCc1cccs1; broken C-C in O=C(O)CCc1cccs1 391.1, H-H in [H][H] 435.4; formed C-H in O=CO 411.6, C-H in CCc1cccs1 425.3; ΔH 826.5 - 836.9 = -10.4 kJ/mol

O=CCCC1CO1 + OO -> O=CCCO + OC1CO1; broken C-C in O=CCCC1CO1 404.1, O-O in OO 209.5; formed C-O in O=CCCO 400.4, C-O in OC1CO1 441.5; ΔH 613.6 - 841.9 = -228.3 kJ/mol

O=CCCC=O + Cl -> O=CCCC(=O)Cl + [H][H]; broken C-H in O=CCCC=O 377.4, Cl-H in Cl 431.1; formed C-Cl in O=CCCC(=O)Cl 354.9, H-H in [H][H] 435.4; ΔH 808.5 - 790.3 = 18.2 kJ/mol

O=CCCCC(=O)O + OO -> O + O=CCC(O)CC(=O)O; broken H-C in O=CCCCC(=O)O 419.7, O-O in OO 209.5; formed H-O in O 496.4, C-O in O=CCC(O)CC(=O)O 409.4; ΔH 629.2 - 905.8 = -276.6 kJ/mol

O=CCCCCO + O -> OCCCO + CC=O; broken C-C in O=CCCCCO 346.6, O-H in O 496.4; formed C-O in OCCCO 401.1, C-H in CC=O 398.6; ΔH 843.0 - 799.7 = 43.3 kJ/mol

O=CCCc1ccccc1 + Cl -> Clc1ccccc1 + CCC=O; broken C-C in O=CCCc1ccccc1 429.0, Cl-H in Cl 431.1; formed C-Cl in Clc1ccccc1 405.4, C-H in CCC=O 425.4; ΔH 860.1 - 830.8 = 29.3 kJ/mol

O=NOCCBr + O -> O=NO + OCCBr; broken N-O in O=NOCCBr 171.7, O-H in O 496.4; formed N-O in O=NO 207.5, O-H in OCCBr 446.1; ΔH 668.1 - 653.6 = 14.5 kJ/mol

O=[N+]([O-])CCCc1ccccc1 + CCl -> Cc1ccccc1 + O=[N+]([O-])CCCCl; broken C-C in O=[N+]([O-])CCCc1ccccc1 435.3, C-Cl in CCl 349.7; formed C-C in Cc1ccccc1 431.1, C-Cl in O=[N+]([O-])CCCCl 355.3; ΔH 785.0 - 786.4 = -1.4 kJ/mol